# Proton affinities of O=C(CCc1ccccc1)NCF (calculated, isolated molecules, 298.15 K, ±2 kJ/mol)

ion formed	atom	proton affinity (kJ/mol)
[OH+]=C(CCc1ccccc1)NCF	O	894